Deprotonation enthalpies, calculated (isolated molecules, 298.15 K, from a machine-learned potential, ±2 kJ/mol):

**NC1CCCC1[N+](=O)[O-]**

| ion formed | atom | deprotonation enthalpy (kJ/mol) |
| --- | --- | --- |
| NC1CCC[C-]1[N+](=O)[O-] | C | 1467 |
| [NH-]C1CCCC1[N+](=O)[O-] | N | 1575 |

**NC1CCCC1c1ccccc1**

| ion formed | atom | deprotonation enthalpy (kJ/mol) |
| --- | --- | --- |
| [NH-]C1CCCC1c1ccccc1 | N | 1627 |

**NCC1CCCC1C(=O)OO**

| ion formed | atom | deprotonation enthalpy (kJ/mol) |
| --- | --- | --- |
| NCC1CCCC1C(=O)O[O-] | O | 1492 |
| NCC1CCC[C-]1C(=O)OO | C | 1495 |
| [NH-]CC1CCCC1C(=O)OO | N | 1612 |

**NCC1CCCC1C1CC1**

| ion formed | atom | deprotonation enthalpy (kJ/mol) |
| --- | --- | --- |
| [NH-]CC1CCCC1C1CC1 | N | 1639 |